## Isomers, computed (gas phase, 298.15 K)

### C10H18O2S (±0.2 kcal/mol)

isomer: ΔH relative to the lowest isomer listed (kcal/mol)
- CC(C)(C)/C=C(\C1CC1)S(C)(=O)=O: 0.0
- CC(C)(C)/C=C(/C1CC1)S(C)(=O)=O: 3.2

### C6H5ClS (±0.18 kcal/mol)

- Cl/C=C\c1cccs1: 0.0
- Cl/C=C/c1cccs1: 0.5

### C9H15FN2O2 (±0.6 kcal/mol)

- C#C[C@@]1(N(C)C)N[C@H](OC)C[C@@H](F)O1: 0.0
- C=C[C@@H]1CC[C@H](N(C)C[N+](=O)[O-])[C@@H]1F: 18.4